**Conformers (calculated, gas phase, atoms numbered as in the SMILES, hydrogens last, from a machine-learned potential, ±0.1 kcal/mol)**

C=C[C@H](Br)OC/C=C\C(C)=O:

{"conformer": "1", "shape": "C1-C2-C3-Br4 122°; C2-C3-O5-C6 -168°; C3-O5-C6-C7 178°; O5-C6-C7-C8 -176°; C7-C8-C9-C10 179°", "energy_above_the_lowest_kcal_per_mol": 0.00}
{"conformer": "2", "shape": "C1-C2-C3-Br4 -110°; C2-C3-O5-C6 -170°; C3-O5-C6-C7 177°; O5-C6-C7-C8 -178°; C7-C8-C9-C10 -179°", "energy_above_the_lowest_kcal_per_mol": 0.16}
{"conformer": "3", "shape": "C1-C2-C3-Br4 -109°; C2-C3-O5-C6 -170°; C3-O5-C6-C7 175°; O5-C6-C7-C8 -175°; C7-C8-C9-C10 177°", "energy_above_the_lowest_kcal_per_mol": 0.16}
{"conformer": "4", "shape": "C1-C2-C3-Br4 -120°; C2-C3-O5-C6 49°; C3-O5-C6-C7 171°; O5-C6-C7-C8 176°; C7-C8-C9-C10 -178°", "energy_above_the_lowest_kcal_per_mol": 1.72}

CO/C=C(/C)CF:

{"conformer": "1", "shape": "C1-O2-C3-C4 -158°; C3-C4-C6-F7 127°", "energy_above_the_lowest_kcal_per_mol": 0.00}
{"conformer": "2", "shape": "C1-O2-C3-C4 13°; C3-C4-C6-F7 -96°", "energy_above_the_lowest_kcal_per_mol": 3.91}
{"conformer": "3", "shape": "C1-O2-C3-C4 0°; C3-C4-C6-F7 180°", "energy_above_the_lowest_kcal_per_mol": 6.89}